Vibrations, calculated (isolated molecules, harmonic)

C=C[C@H](S/C=C/P(C)C)C1CCC1, C11H19PS:

Frequencies (harmonic, cm-1): 18, 28, 51, 60, 73, 89, 130, 136, 167, 179, 198, 210, 240, 269, 273, 292, 307, 361, 386, 420, 440, 611, 670, 686, 721, 766, 770, 787, 796, 827, 831, 832, 888, 912, 931, 936, 938, 950, 963, 968, 972, 995, 1016, 1058, 1098, 1152, 1168, 1201, 1206, 1214, 1253, 1258, 1262, 1273, 1290, 1298, 1301, 1313, 1319, 1328, 1390, 1461, 1466, 1467, 1476, 1481, 1482, 1491, 1517, 1602, 1684, 3024, 3026, 3039, 3051, 3056, 3061, 3071, 3104, 3111, 3112, 3119, 3125, 3129, 3130, 3137, 3141, 3149, 3155, 3237
Zero-point energy: 170.9 kcal/mol
Entropy at 298.15 K (vibrations below 60 cm^-1 counted as 60): 551.5 J/(mol K)
Rotational constants (GHz): 1.363, 0.226, 0.210

C=C[C@H](S/C=C\P(C)C)C1CCC1, C11H19PS:

Frequencies (harmonic, cm-1): 18, 29, 47, 70, 73, 86, 119, 134, 174, 185, 203, 212, 230, 267, 271, 282, 358, 405, 435, 447, 545, 611, 665, 670, 676, 706, 727, 771, 789, 819, 828, 832, 894, 912, 926, 936, 937, 949, 951, 964, 969, 995, 1018, 1058, 1097, 1152, 1167, 1173, 1207, 1213, 1252, 1258, 1262, 1273, 1290, 1298, 1313, 1319, 1324, 1339, 1389, 1460, 1467, 1467, 1477, 1481, 1482, 1490, 1516, 1584, 1682, 3026, 3029, 3039, 3051, 3057, 3062, 3070, 3116, 3116, 3118, 3125, 3125, 3127, 3131, 3136, 3141, 3154, 3156, 3236
Zero-point energy: 171.0 kcal/mol
Entropy at 298.15 K (vibrations below 60 cm^-1 counted as 60): 547.6 J/(mol K)
Rotational constants (GHz): 1.141, 0.275, 0.240

CC(=O)Nc1ccc2ccc(S(C)(=O)=O)nc2c1, C12H12N2O3S:

Frequencies (harmonic, cm-1): 22, 25, 41, 63, 75, 93, 146, 161, 181, 203, 234, 263, 302, 316, 322, 324, 377, 430, 455, 479, 506, 512, 528, 541, 610, 619, 626, 631, 666, 681, 774, 789, 794, 799, 824, 874, 880, 921, 962, 976, 984, 994, 1004, 1005, 1024, 1058, 1120, 1160, 1166, 1197, 1208, 1239, 1267, 1299, 1322, 1347, 1373, 1375, 1398, 1410, 1444, 1453, 1465, 1477, 1480, 1497, 1537, 1568, 1620, 1630, 1672, 1770, 3054, 3066, 3128, 3171, 3172, 3183, 3185, 3187, 3191, 3228, 3259, 3632
Zero-point energy: 143.0 kcal/mol
Entropy at 298.15 K (vibrations below 60 cm^-1 counted as 60): 549.4 J/(mol K)
Rotational constants (GHz): 1.076, 0.160, 0.144

NC[C@H]1C[C@@H](/C=N\O)[C@H](NC(=O)Nc2ccccn2)[C@H](/C=N/O)C1, C15H22N6O3:

Frequencies (harmonic, cm-1): 12, 25, 33, 43, 53, 66, 78, 86, 97, 97, 110, 156, 165, 188, 212, 225, 233, 239, 254, 291, 308, 320, 352, 371, 391, 391, 398, 405, 415, 432, 493, 517, 528, 555, 559, 610, 628, 637, 670, 677, 686, 727, 746, 749, 775, 793, 840, 850, 861, 873, 876, 886, 900, 910, 915, 935, 968, 971, 983, 995, 1004, 1009, 1023, 1064, 1067, 1076, 1098, 1113, 1122, 1129, 1142, 1150, 1168, 1178, 1217, 1234, 1247, 1254, 1258, 1275, 1287, 1307, 1314, 1323, 1334, 1342, 1348, 1350, 1357, 1381, 1383, 1393, 1400, 1407, 1417, 1419, 1438, 1446, 1485, 1492, 1498, 1516, 1524, 1582, 1631, 1656, 1663, 1700, 1711, 1752, 3002, 3020, 3030, 3033, 3042, 3046, 3061, 3076, 3079, 3086, 3111, 3155, 3176, 3188, 3203, 3222, 3444, 3511, 3600, 3640, 3845, 3846
Zero-point energy: 239.7 kcal/mol
Entropy at 298.15 K (vibrations below 60 cm^-1 counted as 60): 676.1 J/(mol K)
Rotational constants (GHz): 0.396, 0.134, 0.130

C=CCCC(Cc1ccccc1)(OC)OC, C14H20O2:

Frequencies (harmonic, cm-1): 28, 33, 61, 70, 98, 126, 131, 136, 143, 174, 212, 232, 265, 276, 312, 346, 364, 382, 395, 412, 459, 477, 583, 597, 627, 639, 660, 711, 747, 780, 803, 830, 860, 869, 928, 932, 943, 970, 989, 1005, 1005, 1020, 1021, 1040, 1052, 1082, 1105, 1105, 1128, 1169, 1173, 1184, 1186, 1193, 1204, 1224, 1226, 1229, 1250, 1296, 1300, 1320, 1329, 1332, 1354, 1380, 1399, 1459, 1466, 1473, 1481, 1488, 1492, 1499, 1508, 1512, 1523, 1530, 1534, 1630, 1654, 1695, 3019, 3024, 3032, 3061, 3062, 3079, 3092, 3094, 3107, 3108, 3137, 3140, 3142, 3145, 3167, 3181, 3191, 3204, 3212, 3233
Zero-point energy: 196.3 kcal/mol
Entropy at 298.15 K (vibrations below 60 cm^-1 counted as 60): 546.4 J/(mol K)
Rotational constants (GHz): 0.632, 0.400, 0.282